Computed geometry of N#Cc1ccc(C[C@H](CN)c2ccncc2)cc1, C15H15N3 (gas phase, Å, at the energy minimum)

Rotational constants (GHz): 1.374, 0.167, 0.161

33
N#Cc1ccc(C[C@H](CN)c2ccncc2)cc1 C15H15N3
N 0.4930 -5.3383 -4.2612
H 0.8058 2.8368 -0.3925
C -0.4096 1.2884 -0.9481
C 0.6291 -0.4521 0.5938
H -0.9486 -4.4504 -1.2210
H 1.5751 0.0843 0.5504
C -0.6604 1.5207 1.5231
H 1.4415 1.7315 1.9796
N -0.9835 3.4213 3.5857
N 0.8390 2.0425 -1.0194
C 1.4412 -2.4341 -2.5432
C 0.4328 2.0408 2.2125
H 0.9677 2.4141 -1.9503
C -1.9191 1.9849 1.9017
C 0.6298 -1.5366 -0.4456
C 0.2198 2.9755 3.2208
H 2.0919 -2.3689 -3.4031
C -0.5263 0.5383 0.3854
C -0.2773 -3.6089 -1.3119
H -1.4587 -0.0328 0.3392
H -0.8886 -2.7032 0.5259
C 1.4688 -1.4571 -1.5579
C -2.0290 2.9193 2.9225
H -0.4076 0.5586 -1.7582
H 0.5355 -0.8936 1.5875
C 0.5255 -4.5233 -3.4390
H -3.0025 3.2815 3.2271
H 2.1419 -0.6148 -1.6493
H -2.8102 1.6169 1.4096
C -0.2387 -2.6243 -0.3362
C 0.5635 -3.5123 -2.4224
H -1.3035 1.9099 -1.0697
H 1.0618 3.3852 3.7644